Proton affinities (computed, isolated molecules, 298.15 K, ±0.6 kcal/mol)

**c1ccc(-c2cncc(C3CC3)c2)cc1**

ion formed	atom	proton affinity (kcal/mol)
c1ccc(-c2c[nH+]cc(C3CC3)c2)cc1	N	230.8

**c1ccc(Cc2cncc(C3CC3)c2)cc1**

ion formed	atom	proton affinity (kcal/mol)
c1ccc(Cc2c[nH+]cc(C3CC3)c2)cc1	N	232.3